# Bond dissociation enthalpies, calculated (isolated molecules, 298.15 K, from a machine-learned potential, ±0.4 kcal/mol)

## Oc1cocc1Cl

| bond | radicals formed | bond dissociation enthalpy (kcal/mol) |
| --- | --- | --- |
| C-H | Oc1[c]occ1Cl + hydrogen atom ([H]) | 121.8 |
| C-H | Oc1co[c]c1Cl + hydrogen atom ([H]) | 121.1 |
| C-O | hydroxyl radical ([OH]) + Clc1[c]coc1 | 115.4 |
| C-Cl | Oc1[c]coc1 + chlorine atom ([Cl]) | 102.1 |
| O-H | [O]c1cocc1Cl + hydrogen atom ([H]) | 83.1 |

## Oc1cocc1F

| bond | radicals formed | bond dissociation enthalpy (kcal/mol) |
| --- | --- | --- |
| C-F | Oc1[c]coc1 + fluorine atom ([F]) | 126.8 |
| C-H | Oc1[c]occ1F + hydrogen atom ([H]) | 121.6 |
| C-H | Oc1co[c]c1F + hydrogen atom ([H]) | 121.4 |
| C-O | hydroxyl radical ([OH]) + Fc1[c]coc1 | 113.7 |
| O-H | [O]c1cocc1F + hydrogen atom ([H]) | 82.7 |

## Oc1cocc1O

| bond | radicals formed | bond dissociation enthalpy (kcal/mol) |
| --- | --- | --- |
| C-H | Oc1[c]occ1O + hydrogen atom ([H]) | 120.3 |
| C-O | hydroxyl radical ([OH]) + Oc1[c]coc1 | 113.8 |
| O-H | [O]c1cocc1O + hydrogen atom ([H]) | 77.6 |

## Oc1cocc1S

| bond | radicals formed | bond dissociation enthalpy (kcal/mol) |
| --- | --- | --- |
| C-H | Oc1[c]occ1S + hydrogen atom ([H]) | 121.5 |
| C-H | Oc1co[c]c1S + hydrogen atom ([H]) | 120.1 |
| C-O | hydroxyl radical ([OH]) + Sc1[c]coc1 | 116.3 |
| C-S | Oc1[c]coc1 + sulfanyl radical ([SH]) | 96.8 |
| O-H | [O]c1cocc1S + hydrogen atom ([H]) | 81.2 |
| S-H | Oc1cocc1[S] + hydrogen atom ([H]) | 75.9 |